Enthalpies of isomers, computed (gas phase, 298.15 K)

C4H9NO2 (±0.17 kcal/mol):

| isomer | enthalpy above the lowest of these (kcal/mol) |
| --- | --- |
| C/C(CCO)=N\O | 0.0 |
| C/C(CCO)=N/O | 1.5 |

C15H23BrF3NO3 (±0.3 kcal/mol):

| isomer | enthalpy above the lowest of these (kcal/mol) |
| --- | --- |
| CC(=O)[C@]1(CC(F)(F)F)CC[C@H](C(C)C)C[C@@H]([N+](=O)[O-])C[C@H]1Br | 0.9 |
| CC(=O)[C@]1(CC(F)(F)F)CC[C@H](C(C)C)C[C@H]([N+](=O)[O-])C[C@H]1Br | 0.7 |
| CC(=O)[C@]1(CC(F)(F)F)CC[C@H](C(C)C)C[C@H]([N+](=O)[O-])C[C@@H]1Br | 0.8 |
| CC(=O)[C@]1(CC(F)(F)F)CC[C@@H](C(C)C)C[C@H]([N+](=O)[O-])C[C@H]1Br | 0.0 |

C14H21ClN4O2S2 (±0.3 kcal/mol):

| isomer | enthalpy above the lowest of these (kcal/mol) |
| --- | --- |
| O=S(=O)(NCNc1nnccc1Cl)[C@H]1CCC[C@@H]2SCCC[C@@H]12 | 7.3 |
| O=S(=O)(NCNc1nnccc1Cl)[C@H]1CCC[C@H]2SCCC[C@H]21 | 7.9 |
| O=S(=O)(NCNc1nnccc1Cl)[C@H]1CCC[C@H]2SCCC[C@@H]21 | 0.0 |
| O=S(=O)(NCNc1nnccc1Cl)[C@H]1CCC[C@@H]2SCCC[C@H]12 | 5.0 |

C9H12O3S (±0.6 kcal/mol):

| isomer | enthalpy above the lowest of these (kcal/mol) |
| --- | --- |
| C=C[C@H](CC(=O)O)S/C=C/C(C)=O | 0.0 |
| C=C[C@H](S/C=C/C(C)=O)C(=O)OC | 12.8 |
| C=C[C@H](S/C=C\OC(C)=O)C(C)=O | 11.3 |
| C=C(C#CC)CO/C=C/S(C)(=O)=O | 64.5 |
| C#C/C=C\CO[C@H](C=C)S(C)(=O)=O | 71.7 |
| C=C[C@H](CC(=O)O)S/C=C/[C@@H]1CO1 | 30.5 |
| C=C[C@H](OC(C)=O)S/C=C\[C@@H]1CO1 | 39.2 |
| C=C[C@H](S/C=C\C(=O)OC)C(C)=O | 11.2 |

C15H13NO (±0.3 kcal/mol):

| isomer | enthalpy above the lowest of these (kcal/mol) |
| --- | --- |
| C=C(C#CC)CO/C=C/c1ccc(C#N)cc1 | 0.7 |
| C=C(C#CC)CO/C=C\c1ccc(C#N)cc1 | 0.0 |

C19H30ClNO2Si (±0.3 kcal/mol):

| isomer | enthalpy above the lowest of these (kcal/mol) |
| --- | --- |
| COC(=O)[C@H](C[C@@H](c1ccncc1C)[Si](C)(C)C)[C@H]1CC[C@H](Cl)C1 | 0.0 |
| COC(=O)[C@H](C[C@H](c1ccncc1C)[Si](C)(C)C)[C@@H]1CC[C@H](Cl)C1 | 2.0 |
| COC(=O)[C@H](C[C@H](c1ccncc1C)[Si](C)(C)C)[C@H]1CC[C@H](Cl)C1 | 0.3 |
| COC(=O)[C@H](C[C@H](c1ccncc1C)[Si](C)(C)C)[C@@H]1CC[C@@H](Cl)C1 | 0.0 |

C2H3Br2N (±0.15 kcal/mol):

| isomer | enthalpy above the lowest of these (kcal/mol) |
| --- | --- |
| Br[C@H]1N[C@@H]1Br | 0.0 |
| Br[C@H]1N[C@H]1Br | 1.5 |

C11H13N3O2 (±0.7 kcal/mol):

| isomer | enthalpy above the lowest of these (kcal/mol) |
| --- | --- |
| O=C(O[C@]12CCCC[C@H]1C2)c1nccnn1 | 0.0 |
| COc1cc(/C=C(\C#N)[C@H]2CCNC2)no1 | 15.9 |
| ONc1nnc(CCCc2ccccc2)o1 | 2.5 |